Calculated bond dissociation enthalpies of N#CC1CCC(c2ccccc2)CC1 (isolated molecules, 298.15 K, machine-learned potential, ±0.6 kcal/mol):

bond: radicals formed | bond dissociation enthalpy (kcal/mol)
C-C: [C]#N + [CH]1CCC(c2ccccc2)CC1 | 120.8
C-H: N#CC1CCC(c2cc[c]cc2)CC1 + hydrogen atom ([H]) | 112.9
C-H: N#CC1CCC(c2c[c]ccc2)CC1 + hydrogen atom ([H]) | 112.6
C-H: N#CC1CCC(c2[c]cccc2)CC1 + hydrogen atom ([H]) | 112.1
C-C: N#CC1CC[CH]CC1 + phenyl radical ([c]1ccccc1) | 102.2
C-H: N#CC1[CH]CC(c2ccccc2)CC1 + hydrogen atom ([H]) | 100.4
C-H: N#CC1C[CH]C(c2ccccc2)CC1 + hydrogen atom ([H]) | 99.5
C-H: N#CC1CC[C](c2ccccc2)CC1 + hydrogen atom ([H]) | 98.2
C-H: N#C[C]1CCC(c2ccccc2)CC1 + hydrogen atom ([H]) | 90.9